## Isomers, calculated (isolated molecules, 298.15 K)

### C11H17FN2O4 (±0.03 eV)

| isomer | enthalpy above the lowest of these (eV) |
| --- | --- |
| CC(=O)[C@@]1(C(=O)O[C@]2(O)CCNC[C@@H]2F)CCN1 | 0.000 |
| O=C(O)N[C@@H]1CCC[C@@H](F)[C@H](/C=C/[N+](=O)[O-])CC1 | 1.775 |

### C12H20N4O2S (±0.04 eV)

| isomer | enthalpy above the lowest of these (eV) |
| --- | --- |
| NCOc1scnc1NC(=O)NC1CCCCCC1 | 0.000 |
| N[C@@H]1CCc2[nH]c3c(c2CC1)CNC[C@H]3S(N)(=O)=O | 0.034 |
| CN[C@@H](S)[C@@](C)(C(C)=O)N(CC=O)c1cncn1C | 1.446 |
| OCc1c(NO)ncn1CN[C@@H]1CC[C@H]2CCS[C@H]21 | 1.880 |

### C16H16S (±0.03 eV)

| isomer | enthalpy above the lowest of these (eV) |
| --- | --- |
| c1ccc(CCc2cccc3c2SCC3)cc1 | 0.000 |
| C[C@@H](c1ccccc1)c1ccc2c(c1)CCS2 | 0.097 |
| C#CC(C)(C)c1cc2ccccc2cc1SC | 1.950 |

### C18H30O3S (±0.014 eV)

| isomer | enthalpy above the lowest of these (eV) |
| --- | --- |
| CC[C@@H]1CC[C@H]2[C@@H](C[C@@H]3CSC[C@@H](C(=O)OC)C3)COC[C@@H]12 | 0.000 |
| CC[C@@H]1CC[C@@H]2[C@@H](C[C@H]3CSC[C@H](C(=O)OC)C3)COC[C@H]12 | 0.072 |
| CC[C@@H]1CC[C@H]2[C@@H](C[C@@H]3CSC[C@@H](C(=O)OC)C3)COC[C@H]12 | 0.368 |

### C7H12O2 (±0.008 eV)

| isomer | enthalpy above the lowest of these (eV) |
| --- | --- |
| CC(C)[C@@H]1C[C@H]1C(=O)O | 0.000 |
| CC(C)[C@@H]1C[C@@H]1C(=O)O | 0.052 |

### C12H14N2O2S (±0.012 eV)

| isomer | enthalpy above the lowest of these (eV) |
| --- | --- |
| C#CO[C@@H]([C@@H]1CS1)n1cc(NC)cc1C(C)=O | 0.000 |
| C#CO[C@@H]([C@H]1CS1)n1cc(NC)cc1C(C)=O | 0.019 |

### C14H22N6O2Si (±0.014 eV)

| isomer | enthalpy above the lowest of these (eV) |
| --- | --- |
| C[Si](C)(C)c1cccc(NC[C@@H](N)Oc2cnn(/C=N/O)n2)c1 | 0.000 |
| C[Si](C)(C)c1cccc(NC[C@@H](N)Oc2cnn(/C=N\O)n2)c1 | 0.081 |

### C21H26BrN (±0.014 eV)

| isomer | enthalpy above the lowest of these (eV) |
| --- | --- |
| C[C@@H](c1ccncc1)c1ccccc1C[C@@H]1CC[C@@H](C)[C@@H](Br)C1 | 0.000 |
| C[C@@H](c1ccncc1)c1ccccc1C[C@@H]1CC[C@H](C)[C@@H](Br)C1 | 0.058 |
| C[C@@H](c1ccncc1)c1ccccc1C[C@@H]1CC[C@H](C)[C@H](Br)C1 | 0.099 |
| C[C@@H](c1ccncc1)c1ccccc1C[C@H]1CC[C@@H](C)[C@@H](Br)C1 | 0.153 |